## Reaction energies (calculated, isolated molecules, 298.15 K, ±0.6 kcal/mol)

| reaction | type | reaction enthalpy (kcal/mol) |
| --- | --- | --- |
| NCOC(=O)CBr + Cl (hydrogen chloride) → NCOC(=O)CCl + Br (hydrogen bromide) | exchange of bromine for chlorine | 2.6 |
| NCOC(=O)CBr + N (ammonia) → NCOC(=O)CN + Br (hydrogen bromide) | exchange of bromine for amino | 0.7 |
| NCOC(=O)CBr + ClCl (chlorine) → NC(Cl)OC(=O)CBr + Cl (hydrogen chloride) | chlorination of a saturated carbon | -29.6 |
| NCOC(=O)CBr + C (methane) → CCBr (bromoethane) + NCOC=O | exchange of groups with methane | 4.6 |
| NCOC(=O)CBr + O (water) → NCO + O=C(O)CBr | hydrolysis of the C(=O)-O bond | 4.8 |
| NCOC(=O)CBr + C (methane) → CBr (bromomethane) + CC(=O)OCN | exchange of groups with methane | -0.8 |
| NCOC(=O)CBr + ClCl (chlorine) → NCOC(=O)C(Cl)Br + Cl (hydrogen chloride) | chlorination of a saturated carbon | -23.5 |
| NCOC(=O)CC(F)(F)F + O (water) → NCO + O=C(O)CC(F)(F)F | hydrolysis of the C(=O)-O bond | 5.4 |
| NCOC(=O)CC(F)(F)F + ClCl (chlorine) → NCOC(=O)C(Cl)C(F)(F)F + Cl (hydrogen chloride) | chlorination of a saturated carbon | -20.2 |
| NCOC(=O)CC(F)(F)F + C (methane) → CCC(F)(F)F + NCOC=O | exchange of groups with methane | 5.2 |
| NCOC(=O)CC(F)(F)F + ClCl (chlorine) → NC(Cl)OC(=O)CC(F)(F)F + Cl (hydrogen chloride) | chlorination of a saturated carbon | -28.6 |
| NCOC(=O)CC(F)(F)F + C (methane) → CC(=O)OCN + CC(F)(F)F | exchange of groups with methane | -2.1 |
| NCOC(=O)CC(N)=O + O (water) → NC(=O)CC(=O)O + NCO | hydrolysis of the C(=O)-O bond | 4.5 |
| NCOC(=O)CC(N)=O + ClCl (chlorine) → NC(=O)CC(=O)OC(N)Cl + Cl (hydrogen chloride) | chlorination of a saturated carbon | -29.4 |
| NCOC(=O)CC(N)=O + C (methane) → CCC(N)=O + NCOC=O | exchange of groups with methane | 9.9 |
| NCOC(=O)CC(N)=O + ClCl (chlorine) → NCOC(=O)C(Cl)C(N)=O + Cl (hydrogen chloride) | chlorination of a saturated carbon | -22.2 |
| NCOC(=O)CC(N)=O + C (methane) → CC(=O)OCN + CC(N)=O (acetamide) | exchange of groups with methane | 2.9 |
| NCOC(=O)CC(N)=O + O (water) → N (ammonia) + NCOC(=O)CC(=O)O | hydrolysis of the C(=O)-N bond | 3.4 |
| NCOC(=O)CC=O + ClCl (chlorine) → NCOC(=O)C(Cl)C=O + Cl (hydrogen chloride) | chlorination of a saturated carbon | -23.7 |
| NCOC(=O)CC=O + O (water) → NCOC(=O)CC(O)O | hydration of the carbonyl group | -11.3 |
| NCOC(=O)CC=O + C (methane) → CC(=O)OCN + CC=O (acetaldehyde) | exchange of groups with methane | -0.3 |
| NCOC(=O)CC=O + C#N (hydrogen cyanide) → N#CC(O)CC(=O)OCN | addition of hydrogen cyanide to the carbonyl group | -15.0 |
| NCOC(=O)CC=O + OO (hydrogen peroxide) → NCOC(=O)CC(=O)O + O (water) | oxidation of the C(=O)-H group with hydrogen peroxide | -88.7 |
| NCOC(=O)CC=O + NO (hydroxylamine) → NCOC(=O)CC=NO + O (water) | oxime formation | -14.7 |
| NCOC(=O)CC=O + O (water) → NCO + O=CCC(=O)O | hydrolysis of the C(=O)-O bond | 4.2 |
| NCOC(=O)CC=O + CN (methylamine) → CN=CCC(=O)OCN + O (water) | imine formation with methylamine | -6.2 |
| NCOC(=O)CCO + C (methane) → CC(=O)OCN + CCO (ethanol) | exchange of groups with methane | 4.7 |
| NCOC(=O)CCO + ClCl (chlorine) → NC(Cl)OC(=O)CCO + Cl (hydrogen chloride) | chlorination of a saturated carbon | -28.9 |
| NCOC(=O)CCO → C=CC(=O)OCN + O (water) | loss of water | 9.7 |
| NCOC(=O)CCO → NCOC(=O)CC=O + [H][H] (hydrogen) | loss of hydrogen from the alcohol | 21.3 |
| NCOC(=O)CCO + ClCl (chlorine) → NCOC(=O)C(Cl)CO + Cl (hydrogen chloride) | chlorination of a saturated carbon | -26.1 |
| NCOC(=O)CCO + C (methane) → CCCO (1-propanol) + NCOC=O | exchange of groups with methane | 11.9 |
| NCOC(=O)CCO + O (water) → NCO + O=C(O)CCO | hydrolysis of the C(=O)-O bond | 4.0 |
| NCOC(=O)CCc1ccccc1 + ClCl (chlorine) → NC(Cl)OC(=O)CCc1ccccc1 + Cl (hydrogen chloride) | chlorination of a saturated carbon | -28.5 |
| NCOC(=O)CCc1ccccc1 + ClCl (chlorine) → NCOC(=O)CCc1ccccc1Cl + Cl (hydrogen chloride) | chlorination of the aromatic ring | -27.3 |
| NCOC(=O)CCc1ccccc1 + O (water) → NCO + O=C(O)CCc1ccccc1 | hydrolysis of the C(=O)-O bond | 5.8 |
| NCOC(=O)CCc1ccccc1 + O[N+](=O)[O-] (nitric acid) → NCOC(=O)CCc1ccc([N+](=O)[O-])cc1 + O (water) | nitration of the aromatic ring with nitric acid | -29.4 |
| NCOC(=O)CCc1ccccc1 + C (methane) → CC(=O)OCN + CCc1ccccc1 (ethylbenzene) | exchange of groups with methane | 5.0 |
| NCOC(=O)CCc1ccccc1 + ClCl (chlorine) → NCOC(=O)CCc1ccc(Cl)cc1 + Cl (hydrogen chloride) | chlorination of the aromatic ring | -27.8 |
| NCOC(=O)CCc1ccccc1 + C (methane) → CCCc1ccccc1 + NCOC=O | exchange of groups with methane | 11.8 |
| NCOC(=O)CCc1ccccc1 + ClCl (chlorine) → NCOC(=O)CC(Cl)c1ccccc1 + Cl (hydrogen chloride) | chlorination of a saturated carbon | -27.2 |
| NCOC(=O)CF + ClCl (chlorine) → NC(Cl)OC(=O)CF + Cl (hydrogen chloride) | chlorination of a saturated carbon | -29.7 |
| NCOC(=O)CF + ClCl (chlorine) → NCOC(=O)C(F)Cl + Cl (hydrogen chloride) | chlorination of a saturated carbon | -27.3 |
| NCOC(=O)CF + O (water) → NCO + O=C(O)CF | hydrolysis of the C(=O)-O bond | 4.2 |
| NCOC(=O)CF + C (methane) → CCF + NCOC=O | exchange of groups with methane | 3.7 |
| NCOC(=O)CF + C (methane) → CC(=O)OCN + CF (fluoromethane) | exchange of groups with methane | 0.4 |
| NCOC(=O)CS + ClCl (chlorine) → NCOC(=O)C(S)Cl + Cl (hydrogen chloride) | chlorination of a saturated carbon | -25.4 |
| NCOC(=O)CS + ClCl (chlorine) → NC(Cl)OC(=O)CS + Cl (hydrogen chloride) | chlorination of a saturated carbon | -30.0 |
| NCOC(=O)CS + O (water) → NCO + O=C(O)CS | hydrolysis of the C(=O)-O bond | 4.4 |
| NCOC(=O)CS + C (methane) → CCS + NCOC=O | exchange of groups with methane | 7.3 |
| NCOC(=O)CS + C (methane) → CC(=O)OCN + CS (methanethiol) | exchange of groups with methane | 1.1 |